**Bond dissociation enthalpy by substituent, computed (isolated molecules, 298.15 K, ±2 kJ/mol)**

substituent,molecule,product,bond dissociation enthalpy (kJ/mol)
amino,NC1C=CC=C1,N[C]1C=CC=C1 + [H],276
2-thienyl,C1=CC(c2cccs2)C=C1,C1=C[C](c2cccs2)C=C1 + [H],292
methoxycarbonyl,COC(=O)C1C=CC=C1,COC(=O)[C]1C=CC=C1 + [H],320
acetyl,CC(=O)C1C=CC=C1,CC(=O)[C]1C=CC=C1 + [H],323
oxiranyl,C1=CC(C2CO2)C=C1,C1=C[C](C2CO2)C=C1 + [H],329
ethyl,CCC1C=CC=C1,CC[C]1C=CC=C1 + [H],331
aminomethyl,NCC1C=CC=C1,NC[C]1C=CC=C1 + [H],336
carboxymethyl,O=C(O)CC1C=CC=C1,O=C(O)C[C]1C=CC=C1 + [H],339

substituent,molecule,product,bond dissociation enthalpy (kJ/mol)
vinyl,C=CC1CCN(CO)C(=O)C1,C=CC1C[CH]N(CO)C(=O)C1 + [H],382
acetamido,CC(=O)NC1CCN(CO)C(=O)C1,CC(=O)NC1C[CH]N(CO)C(=O)C1 + [H],382
ethynyl,C#CC1CCN(CO)C(=O)C1,C#CC1C[CH]N(CO)C(=O)C1 + [H],382
isopropyl,CC(C)C1CCN(CO)C(=O)C1,CC(C)C1C[CH]N(CO)C(=O)C1 + [H],383
amino,NC1CCN(CO)C(=O)C1,NC1C[CH]N(CO)C(=O)C1 + [H],383
aminomethyl,NCC1CCN(CO)C(=O)C1,NCC1C[CH]N(CO)C(=O)C1 + [H],383
bromo,O=C1CC(Br)CCN1CO,O=C1CC(Br)C[CH]N1CO + [H],384
chloro,O=C1CC(Cl)CCN1CO,O=C1CC(Cl)C[CH]N1CO + [H],384

substituent,molecule,product,bond dissociation enthalpy (kJ/mol)
mercapto,O=C1CC(S)CCN1S,O=C1CC(S)[CH]CN1S + [H],413
benzyl,O=C1CC(Cc2ccccc2)CCN1S,O=C1CC(Cc2ccccc2)[CH]CN1S + [H],415
tert-butyl,CC(C)(C)C1CCN(S)C(=O)C1,CC(C)(C)C1[CH]CN(S)C(=O)C1 + [H],416
formyl,O=CC1CCN(S)C(=O)C1,O=CC1[CH]CN(S)C(=O)C1 + [H],419
methoxycarbonyl,COC(=O)C1CCN(S)C(=O)C1,COC(=O)C1[CH]CN(S)C(=O)C1 + [H],420
carboxy,O=C(O)C1CCN(S)C(=O)C1,O=C(O)C1[CH]CN(S)C(=O)C1 + [H],420
acetyl,CC(=O)C1CCN(S)C(=O)C1,CC(=O)C1[CH]CN(S)C(=O)C1 + [H],421
acetoxy,CC(=O)OC1CCN(S)C(=O)C1,CC(=O)OC1[CH]CN(S)C(=O)C1 + [H],422